Reaction enthalpies from bond strengths, calculated (isolated molecules, 298.15 K, bond dissociation enthalpies in kJ/mol, ±2 kJ/mol)

CP(C)C1CCC(CN)C1 + ammonia (N) -> CP(C)N + aminomethylcyclopentane (NCC1CCCC1); broken P-C in CP(C)C1CCC(CN)C1 291, N-H in ammonia (N) 449; formed P-N in CP(C)N 343, C-H in aminomethylcyclopentane (NCC1CCCC1) 402; ΔH 740 - 745 = -5 kJ/mol